## Geometry and vibrations of CC(C)(C)[C@@H]1CCC[C@H](F)N1, C9H18FN, computed (gas phase, Å, at the energy minimum)

Frequencies (harmonic, cm-1): 50, 105, 152, 174, 232, 252, 255, 280, 294, 316, 349, 369, 393, 421, 451, 476, 525, 551, 596, 777, 825, 862, 874, 919, 936, 951, 953, 960, 970, 1009, 1040, 1046, 1078, 1108, 1129, 1156, 1176, 1193, 1226, 1254, 1266, 1293, 1298, 1342, 1352, 1360, 1375, 1384, 1397, 1401, 1407, 1430, 1433, 1480, 1486, 1492, 1494, 1496, 1501, 1508, 1512, 1526, 1536, 2891, 2955, 3023, 3025, 3029, 3036, 3051, 3056, 3089, 3097, 3101, 3103, 3105, 3109, 3113, 3120, 3126, 3530
Zero-point energy: 165.8 kcal/mol
Entropy at 298.15 K (vibrations below 60 cm^-1 counted as 60): 433.8 J/(mol K)
Rotational constants (GHz): 1.751, 0.743, 0.606

29
C9H18FN
C 0.901 2.099 -1.130
H -2.633 -0.684 -0.980
H -2.253 -2.404 -1.070
H -2.198 -0.820 1.593
C 0.360 -2.248 -0.232
H 1.307 0.009 -1.422
H -0.737 -1.653 2.154
H -1.162 0.841 0.142
H -1.964 -2.538 1.269
C -0.266 0.204 0.026
H 2.693 1.685 0.008
H -0.013 -3.267 -0.125
F 1.861 1.843 2.430
C 0.441 0.650 -1.250
C -0.776 -1.254 0.001
C -1.822 -1.403 -1.103
C 1.781 2.276 0.102
H -0.230 0.547 -2.101
H 1.164 -2.094 0.486
N 0.654 0.404 1.152
H 1.442 2.405 -2.025
H 0.027 2.751 -1.050
H 2.058 3.319 0.250
H 0.206 0.109 2.011
C 1.041 1.780 1.316
C -1.454 -1.577 1.336
H -1.389 -1.265 -2.093
H 0.774 -2.153 -1.236
H 0.187 2.436 1.540